Calculated bonds broken and formed (gas phase, 298.15 K, bond dissociation enthalpies in kJ/mol, ±2 kJ/mol)

NCCc1nnsn1 + Cl -> ClCCc1nnsn1 + N; broken C-N in NCCc1nnsn1 363, Cl-H in Cl 431; formed C-Cl in ClCCc1nnsn1 354, N-H in N 449; ΔH 794 - 803 = -9 kJ/mol